**Conformers (computed, gas phase, atoms numbered as in the SMILES, hydrogens last, machine-learned potential, ±0.1 kcal/mol)**

O=C(O)/C=C\C(=O)CCc1ccccc1

conformer	shape	energy above the lowest (kcal/mol)
1	O1-C2-O3-H16 -179°; O1-C2-C4-C5 179°; C4-C5-C6-O7 0°; C5-C6-C8-C9 95°; C6-C8-C9-C10 -60°; hydrogen bond O3-H···O7 1.62 Å	0.00
2	O1-C2-O3-H16 -180°; O1-C2-C4-C5 178°; C4-C5-C6-O7 1°; C5-C6-C8-C9 179°; C6-C8-C9-C10 180°; hydrogen bond O3-H···O7 1.63 Å	0.02
3	O1-C2-O3-H16 -5°; O1-C2-C4-C5 162°; C4-C5-C6-O7 113°; C5-C6-C8-C9 164°; C6-C8-C9-C10 -74°	0.48
4	O1-C2-O3-H16 1°; O1-C2-C4-C5 -1°; C4-C5-C6-O7 -110°; C5-C6-C8-C9 100°; C6-C8-C9-C10 -58°	0.61
5	O1-C2-O3-H16 -178°; O1-C2-C4-C5 168°; C4-C5-C6-O7 14°; C5-C6-C8-C9 65°; C6-C8-C9-C10 59°; hydrogen bond O3-H···O7 1.64 Å	0.68

O=C(O)/C=C/C(=O)C[SiH3]

conformer	shape	energy above the lowest (kcal/mol)
1	O1-C2-O3-H10 0°; O1-C2-C4-C5 1°; C4-C5-C6-O7 -1°; C5-C6-C8-Si9 81°	0.00
2	O1-C2-O3-H10 0°; O1-C2-C4-C5 -1°; C4-C5-C6-O7 176°; C5-C6-C8-Si9 88°	0.35
3	O1-C2-O3-H10 0°; O1-C2-C4-C5 -177°; C4-C5-C6-O7 -1°; C5-C6-C8-Si9 84°	0.46
4	O1-C2-O3-H10 0°; O1-C2-C4-C5 0°; C4-C5-C6-O7 180°; C5-C6-C8-Si9 -180°	0.87
5	O1-C2-O3-H10 0°; O1-C2-C4-C5 0°; C4-C5-C6-O7 0°; C5-C6-C8-Si9 180°	1.07